Enthalpies of isomers (computed, isolated molecules, 298.15 K, ±0.9 kJ/mol)

**C5H9NO2S**

isomer: relative enthalpy (kJ/mol)
CC(=O)OC/N=C\CS: 10
CC(=O)OC/N=C/CS: 0

**C8H11ClOS**

C=C[C@H](S/C=C/CCl)[C@@H]1CO1: 3
C=C[C@H](S/C=C\CCl)[C@@H]1CO1: 3
C=C[C@H](S/C=C/CCl)[C@H]1CO1: 1
C=C[C@H](S/C=C\CCl)[C@H]1CO1: 0

**C8H8N2O**

C=CO[C@H](C#N)/C=C\CC#N: 6
C=CO[C@H](C#N)/C=C/CC#N: 0

**C9H13NS**

C#CN1CSCC[C@H]2CC[C@@H]21: 0
C#CN1CSCC[C@H]2CC[C@H]21: 9